## Calculated geometry and vibrations (isolated molecules, Å, at the energy minimum)

### COC[C@](N)(C#N)Cc1ccncc1, C10H13N3O

27
COC[C@](N)(C#N)Cc1ccncc1 C10H13N3O
H -2.444 2.530 0.645
H -1.882 -0.483 0.445
H 0.444 -1.696 2.922
H 3.351 1.063 -2.604
H -0.181 -0.294 -4.188
H -0.804 -1.415 -2.072
H -3.113 2.377 2.284
H 1.506 -1.934 0.686
C 2.434 0.508 -2.453
C 0.065 -0.483 1.322
C 0.128 -0.869 -2.142
C 0.990 -0.795 -1.050
C 0.631 -1.443 0.258
C -2.762 1.826 1.418
C 0.477 -0.242 -3.331
H -0.815 -0.673 3.138
N 1.954 1.236 1.996
O -1.680 1.025 1.844
C 2.177 -0.088 -1.225
H 2.892 0.007 -0.420
H -0.132 -2.205 0.105
C 1.107 0.509 1.690
C -1.153 0.260 0.791
N 1.609 0.445 -3.501
H -3.575 1.209 1.026
H -0.867 0.899 -0.051
N -0.357 -1.277 2.466

Harmonic vibrations (cm^-1): 30, 58, 68, 85, 116, 144, 166, 193, 235, 251, 285, 338, 355, 377, 386, 400, 430, 503, 567, 617, 659, 678, 730, 762, 822, 863, 889, 896, 912, 966, 982, 1006, 1009, 1014, 1055, 1094, 1105, 1129, 1162, 1184, 1202, 1226, 1239, 1246, 1256, 1278, 1289, 1340, 1366, 1375, 1431, 1447, 1481, 1492, 1502, 1506, 1520, 1533, 1610, 1649, 1653, 2275, 2993, 3006, 3049, 3052, 3067, 3110, 3152, 3169, 3178, 3187, 3203, 3503, 3590
Zero-point energy: 584.4 kJ/mol
Entropy at 298.15 K (vibrations below 60 cm^-1 counted as 60): 489.8 J/(mol K)
Rotational constants (GHz): 1.074, 0.448, 0.401

### COC[C@](N)(C#N)Oc1ccccc1, C10H12N2O2

26
COC[C@](N)(C#N)Oc1ccccc1 C10H12N2O2
C -0.025 0.976 -1.344
O -1.418 0.311 0.570
H 0.247 1.863 -1.925
H 2.385 -2.462 2.867
C -1.073 1.387 -0.314
C -0.383 -0.390 1.168
C -0.514 2.510 0.484
H 0.867 0.598 -0.835
C 0.214 0.088 2.328
H -0.105 1.030 2.748
H 1.686 -0.295 3.835
C 1.609 -1.881 2.390
H 0.616 0.368 -3.797
C -0.005 -1.610 0.619
H -0.188 -1.216 -3.729
H -2.976 2.037 -0.315
H 1.208 -0.882 -2.678
N -2.245 1.839 -0.984
C 0.992 -2.356 1.236
H -0.499 -1.952 -0.279
C 1.217 -0.663 2.933
O -0.598 -0.011 -2.160
H -2.557 1.105 -1.607
H 1.287 -3.307 0.816
N -0.058 3.365 1.113
C 0.315 -0.454 -3.142

Harmonic vibrations (cm^-1): 22, 53, 90, 100, 117, 135, 172, 222, 232, 284, 320, 341, 363, 401, 421, 432, 473, 508, 564, 601, 627, 641, 708, 752, 811, 843, 851, 890, 918, 944, 988, 994, 1005, 1021, 1038, 1045, 1094, 1102, 1168, 1172, 1184, 1190, 1234, 1244, 1269, 1312, 1322, 1336, 1348, 1439, 1482, 1487, 1502, 1506, 1522, 1528, 1637, 1643, 1658, 2291, 3004, 3014, 3058, 3067, 3149, 3185, 3194, 3206, 3212, 3217, 3518, 3610
Zero-point energy: 550.5 kJ/mol
Entropy at 298.15 K (vibrations below 60 cm^-1 counted as 60): 481.7 J/(mol K)
Rotational constants (GHz): 0.940, 0.588, 0.423

### COC[C@](N)(C#N)SC, C5H10N2OS

19
COC[C@](N)(C#N)SC C5H10N2OS
C -0.581 -0.818 1.405
H 2.152 -1.709 -0.026
C 0.114 0.602 -0.472
C -0.690 -0.620 -0.056
C 0.250 2.907 -0.134
C 1.408 -2.498 0.042
N -2.052 -0.453 -0.517
H 1.162 0.481 -0.180
H 1.813 -3.400 -0.412
O -0.457 1.720 0.160
H -2.644 -1.188 -0.156
H -0.251 3.716 0.387
H -2.402 0.441 -0.194
H 0.247 3.108 -1.209
N -0.495 -1.007 2.543
S -0.070 -2.108 -0.913
H 1.285 2.838 0.212
H 0.050 0.685 -1.561
H 1.163 -2.699 1.081

Harmonic vibrations (cm^-1): 63, 78, 114, 122, 158, 174, 196, 231, 248, 308, 350, 369, 384, 418, 504, 590, 725, 742, 841, 912, 982, 986, 993, 1015, 1128, 1163, 1186, 1208, 1238, 1283, 1320, 1364, 1414, 1476, 1481, 1492, 1502, 1504, 1519, 1645, 2271, 3004, 3009, 3052, 3060, 3067, 3145, 3152, 3152, 3504, 3598
Zero-point energy: 403.4 kJ/mol
Entropy at 298.15 K (vibrations below 60 cm^-1 counted as 60): 436.1 J/(mol K)
Rotational constants (GHz): 1.902, 0.929, 0.862

### COC[C@](N)(C#N)c1ccc(F)cc1, C10H11FN2O

25
COC[C@](N)(C#N)c1ccc(F)cc1 C10H11FN2O
C -0.794 -2.865 -1.021
H 1.427 0.566 -0.926
H -0.815 -0.744 2.211
H 3.069 2.418 -1.004
O 1.154 2.489 -0.212
C -0.897 -2.718 1.394
H 2.548 3.949 -0.265
C 2.514 2.868 -0.177
H -0.837 2.287 -1.374
F -0.995 -4.792 0.302
H -0.984 -3.219 2.346
C -0.695 -0.707 0.065
N -1.556 1.987 2.070
C -0.692 -1.481 -1.095
C -0.506 0.800 -0.044
C 0.994 1.102 -0.074
C -0.798 -1.334 1.305
H -0.619 -0.992 -2.055
N -1.083 1.310 -1.279
H 1.458 0.740 0.850
C -1.084 1.467 1.151
C -0.893 -3.456 0.225
H -0.800 -3.480 -1.908
H -2.091 1.237 -1.252
H 2.976 2.568 0.767

Harmonic vibrations (cm^-1): 31, 60, 67, 113, 125, 151, 190, 226, 243, 269, 300, 352, 378, 398, 422, 425, 444, 466, 540, 595, 616, 643, 726, 745, 829, 837, 858, 887, 921, 967, 988, 993, 1022, 1035, 1111, 1120, 1162, 1172, 1181, 1195, 1235, 1257, 1269, 1283, 1324, 1329, 1339, 1414, 1442, 1481, 1502, 1505, 1520, 1551, 1641, 1652, 1660, 2278, 2997, 3007, 3048, 3067, 3152, 3189, 3207, 3218, 3220, 3504, 3594
Zero-point energy: 518.5 kJ/mol
Entropy at 298.15 K (vibrations below 60 cm^-1 counted as 60): 482.7 J/(mol K)
Rotational constants (GHz): 1.363, 0.365, 0.339

### COC[C@](N)(F)C#N, C4H7FN2O

15
COC[C@](N)(F)C#N C4H7FN2O
C 0.370 0.042 -0.399
H 0.415 0.095 -1.491
H 1.367 0.231 0.012
H -1.097 0.031 1.686
H 0.214 -3.177 -0.035
H 1.686 -2.180 -0.020
C -0.011 2.456 -0.189
F -1.753 1.035 -0.661
H 0.704 -2.299 -1.500
C 0.668 -2.266 -0.409
H -1.493 1.642 1.820
C -0.579 1.120 0.101
O -0.134 -1.190 0.035
N 0.459 3.483 -0.429
N -0.814 0.978 1.481

Harmonic vibrations (cm^-1): 72, 113, 120, 199, 230, 236, 350, 370, 412, 445, 478, 586, 599, 801, 810, 925, 1000, 1041, 1106, 1172, 1191, 1237, 1276, 1330, 1339, 1447, 1484, 1502, 1506, 1522, 1655, 2302, 3008, 3015, 3064, 3073, 3155, 3536, 3636
Zero-point energy: 307.1 kJ/mol
Entropy at 298.15 K (vibrations below 60 cm^-1 counted as 60): 383.5 J/(mol K)
Rotational constants (GHz): 3.788, 1.238, 1.151